**Calculated electron affinities of radicals (gas phase, 298.15 K, ±1.7 kJ/mol)**

radical: anion | electron affinity (kJ/mol)
[CH2]C(=O)OCN=C: C=NCOC([CH2-])=O | 202
C=NC[O]: C=NC[O-] | 220